Deprotonation enthalpies, computed (gas phase, 298.15 K, machine-learned potential, ±0.02 eV)

**C=CCCSC(=O)CCOC**

ion formed           atom  deprotonation enthalpy (eV)
C=CCCSC(=O)[CH-]COC  C     15.419

**C=CCCSC(=O)Cc1ccc(OC)cc1**

ion formed                    atom  deprotonation enthalpy (eV)
C=CCCSC(=O)[CH-]c1ccc(OC)cc1  C     15.032

**C=CCCSC(C)=O**

ion formed         atom  deprotonation enthalpy (eV)
C=CCCSC([CH2-])=O  C     15.609

**C=CCSC(=O)CCCO**

ion formed          atom  deprotonation enthalpy (eV)
C=CCSC(=O)[CH-]CCO  C     15.148

**C=CCSC(C)=O**

ion formed        atom  deprotonation enthalpy (eV)
C=CCSC([CH2-])=O  C     15.589

**CC#CCC(=O)SCCC(C)=O**

ion formed                atom  deprotonation enthalpy (eV)
CC#C[CH-]C(=O)SCCC(C)=O   C     14.866
CC#CCC(=O)SC[CH-]C(C)=O   C     15.432
[CH2-]C(=O)CCSC(=O)CC#CC  C     15.659

**CC#CCC(=O)SCN**

ion formed         atom  deprotonation enthalpy (eV)
CC#C[CH-]C(=O)SCN  C     14.955

**CC#CCC(=O)SCc1ccc(Cl)cc1**

ion formed                    atom  deprotonation enthalpy (eV)
CC#C[CH-]C(=O)SCc1ccc(Cl)cc1  C     14.834

**CC#CCSC(=O)Cc1ccc([N+](=O)[O-])cc1**

ion formed                              atom  deprotonation enthalpy (eV)
CC#CCSC(=O)[CH-]c1ccc([N+](=O)[O-])cc1  C     14.217

**CC(=O)CC(=O)SCCl**

ion formed             atom  deprotonation enthalpy (eV)
CC(=O)[CH-]C(=O)SCCl   C     14.232
[CH2-]C(=O)CC(=O)SCCl  C     15.285

**CC(=O)CC(=O)SC[SiH3]**

ion formed                 atom  deprotonation enthalpy (eV)
CC(=O)[CH-]C(=O)SC[SiH3]   C     14.429
[CH2-]C(=O)CC(=O)SC[SiH3]  C     15.479

**CC(=O)CCC(=O)SC[N+](=O)[O-]**

ion formed                       atom  deprotonation enthalpy (eV)
CC(=O)C[CH-]C(=O)SC[N+](=O)[O-]  C     14.732
CC(=O)CCC(=O)S[CH-][N+](=O)[O-]  C     14.825
CC(=O)[CH-]CC(=O)SC[N+](=O)[O-]  C     15.103